Computed conformers of NN(COCc1cc(F)ns1)C(=O)[C@H]1OCN[C@@H]2CCCO[C@H]21 (gas phase, atoms numbered as in the SMILES, hydrogens last, ±0.1 kcal/mol):

conformer: shape | relative energy (kcal/mol)
- 1: H24-N1-N2-C3 -112°; N1-N2-C3-O4 -88°; N2-C3-O4-C5 64°; C3-O4-C5-C6 -97°; O4-C5-C6-C7 -37°; C12 on C14 axial; C19 on C18 equatorial; O22 on C23 equatorial; N17 on C18 equatorial; C14 on C23 equatorial; hydrogen bond N1-H···O15 2.28 Å | 0.00
- 2: H24-N1-N2-C3 -123°; N1-N2-C3-O4 103°; N2-C3-O4-C5 -62°; C3-O4-C5-C6 87°; O4-C5-C6-C7 33° | 2.69
- 3: H24-N1-N2-C3 121°; N1-N2-C3-O4 -82°; N2-C3-O4-C5 -74°; C3-O4-C5-C6 93°; O4-C5-C6-C7 -141°; hydrogen bond N1-H···O22 2.23 Å; hydrogen bond N1-H···O15 2.17 Å | 3.41
- 4: H24-N1-N2-C3 116°; N1-N2-C3-O4 82°; N2-C3-O4-C5 75°; C3-O4-C5-C6 74°; O4-C5-C6-C7 -102°; hydrogen bond N1-H···O22 2.20 Å; hydrogen bond N1-H···O15 2.23 Å | 6.10
- 5: H24-N1-N2-C3 168°; N1-N2-C3-O4 72°; N2-C3-O4-C5 80°; C3-O4-C5-C6 -161°; O4-C5-C6-C7 -65°; hydrogen bond N1-H···O13 2.07 Å | 6.43